## Bond strengths, computed (isolated molecules, 298.15 K, from a machine-learned potential, ±0.6 kcal/mol)

### COP(C)(=O)OCc1ccncc1

{"bond": "C-O", "radicals_formed": "COP(C)([O])=O + [CH2]c1ccncc1", "bond_dissociation_enthalpy_kcal_per_mol": 80.6}
{"bond": "C-H", "radicals_formed": "COP(C)(=O)O[CH]c1ccncc1 + [H]", "bond_dissociation_enthalpy_kcal_per_mol": 86.2}
{"bond": "C-O", "radicals_formed": "[CH3] + CP([O])(=O)OCc1ccncc1", "bond_dissociation_enthalpy_kcal_per_mol": 91.4}
{"bond": "C-P", "radicals_formed": "CO[P](=O)OCc1ccncc1 + [CH3]", "bond_dissociation_enthalpy_kcal_per_mol": 95.2}
{"bond": "C-H", "radicals_formed": "[CH2]OP(C)(=O)OCc1ccncc1 + [H]", "bond_dissociation_enthalpy_kcal_per_mol": 100.0}
{"bond": "C-C", "radicals_formed": "[CH2]OP(C)(=O)OC + [c]1ccncc1", "bond_dissociation_enthalpy_kcal_per_mol": 102.1}
{"bond": "C-H", "radicals_formed": "[CH2]P(=O)(OC)OCc1ccncc1 + [H]", "bond_dissociation_enthalpy_kcal_per_mol": 104.1}
{"bond": "C-H", "radicals_formed": "COP(C)(=O)OCc1c[c]ncc1 + [H]", "bond_dissociation_enthalpy_kcal_per_mol": 107.5}
{"bond": "O-P", "radicals_formed": "C[O] + C[P](=O)OCc1ccncc1", "bond_dissociation_enthalpy_kcal_per_mol": 111.2}
{"bond": "O-P", "radicals_formed": "CO[P](C)=O + [O]Cc1ccncc1", "bond_dissociation_enthalpy_kcal_per_mol": 111.3}
{"bond": "C-H", "radicals_formed": "COP(C)(=O)OCc1[c]cncc1 + [H]", "bond_dissociation_enthalpy_kcal_per_mol": 113.8}

### CSCC(N)(O)c1ccc(C#N)cc1

{"bond": "C-C", "radicals_formed": "[CH2]SC + N#Cc1ccc([C](N)O)cc1", "bond_dissociation_enthalpy_kcal_per_mol": 66.0}
{"bond": "C-S", "radicals_formed": "[CH3] + N#Cc1ccc(C(N)(O)C[S])cc1", "bond_dissociation_enthalpy_kcal_per_mol": 73.4}
{"bond": "C-N", "radicals_formed": "CSC[C](O)c1ccc(C#N)cc1 + [NH2]", "bond_dissociation_enthalpy_kcal_per_mol": 74.1}
{"bond": "C-S", "radicals_formed": "C[S] + [CH2]C(N)(O)c1ccc(C#N)cc1", "bond_dissociation_enthalpy_kcal_per_mol": 75.8}
{"bond": "C-O", "radicals_formed": "CSC[C](N)c1ccc(C#N)cc1 + [OH]", "bond_dissociation_enthalpy_kcal_per_mol": 81.4}
{"bond": "C-H", "radicals_formed": "[CH2]SCC(N)(O)c1ccc(C#N)cc1 + [H]", "bond_dissociation_enthalpy_kcal_per_mol": 93.6}
{"bond": "C-H", "radicals_formed": "CS[CH]C(N)(O)c1ccc(C#N)cc1 + [H]", "bond_dissociation_enthalpy_kcal_per_mol": 95.6}
{"bond": "C-C", "radicals_formed": "CSC[C](N)O + N#Cc1cc[c]cc1", "bond_dissociation_enthalpy_kcal_per_mol": 97.9}
{"bond": "N-H", "radicals_formed": "CSCC([NH])(O)c1ccc(C#N)cc1 + [H]", "bond_dissociation_enthalpy_kcal_per_mol": 102.8}
{"bond": "O-H", "radicals_formed": "CSCC(N)([O])c1ccc(C#N)cc1 + [H]", "bond_dissociation_enthalpy_kcal_per_mol": 105.9}
{"bond": "C-H", "radicals_formed": "CSCC(N)(O)c1[c]cc(C#N)cc1 + [H]", "bond_dissociation_enthalpy_kcal_per_mol": 113.4}
{"bond": "C-H", "radicals_formed": "CSCC(N)(O)c1c[c]c(C#N)cc1 + [H]", "bond_dissociation_enthalpy_kcal_per_mol": 114.3}
{"bond": "C-C", "radicals_formed": "CSCC(N)(O)c1cc[c]cc1 + [C]#N", "bond_dissociation_enthalpy_kcal_per_mol": 133.9}